## Bond lengths and angles, computed (gas phase, atoms numbered as in the SMILES, hydrogens last)

### O=C(O)CC(=O)C[C@H](O)Cl

bond: length (Å)
O1=C2: 1.203
C2-O3: 1.343
C2-C4: 1.505
C4-C5: 1.509
C5=O6: 1.214
C5-C7: 1.514
C7-C8: 1.521
C8-O9: 1.366
C8-Cl10: 1.839

angle: value (degrees)
O1-C2-O3: 123.3
O1-C2-C4: 125.3
O3-C2-C4: 111.3
C2-C4-C5: 112.2
C4-C5-O6: 120.6
C4-C5-C7: 118.6
O6-C5-C7: 120.8
C5-C7-C8: 110.6
C7-C8-O9: 114.2
C7-C8-Cl10: 106.9
O9-C8-Cl10: 111.4

### O=C(O)CC(=O)C[C@H](O)[SiH3]

bond: length (Å)
O1=C2: 1.202
C2-O3: 1.344
C2-C4: 1.507
C4-C5: 1.517
C5=O6: 1.212
C5-C7: 1.508
C7-C8: 1.523
C8-O9: 1.427
C8-Si10: 1.886

angle: value (degrees)
O1-C2-O3: 123.2
O1-C2-C4: 125.7
O3-C2-C4: 111.0
C2-C4-C5: 111.5
C4-C5-O6: 120.0
C4-C5-C7: 117.4
O6-C5-C7: 122.7
C5-C7-C8: 112.8
C7-C8-O9: 111.3
C7-C8-Si10: 112.4
O9-C8-Si10: 106.3